Conformers (calculated, gas phase, atoms numbered as in the SMILES, hydrogens last, machine-learned potential, ±0.4 kJ/mol)

CN(C[C@@H](O)c1cncn1COC1CCCCC1)C1CCCC1:

conformer	shape	ΔE (kJ/mol)
1	C1-N2-C3-C4 -138°; N2-C3-C4-O5 46°; C3-C4-O5-H30 -39°; C3-C4-C6-C7 106°; C9-N10-C11-O12 57°; O12 on C13 equatorial; hydrogen bond O5-H···N2 2.10 Å	0.00
2	C1-N2-C3-C4 -70°; N2-C3-C4-O5 142°; C3-C4-O5-H30 -180°; C3-C4-C6-C7 -16°; C9-N10-C11-O12 -106°; O12 on C13 axial; hydrogen bond O5-H···O12 1.97 Å	17.64
3	C1-N2-C3-C4 107°; N2-C3-C4-O5 -50°; C3-C4-O5-H30 44°; C3-C4-C6-C7 95°; C9-N10-C11-O12 67°; O12 on C13 axial; hydrogen bond O5-H···N2 2.27 Å	20.55
4	C1-N2-C3-C4 -103°; N2-C3-C4-O5 -73°; C3-C4-O5-H30 137°; C3-C4-C6-C7 97°; C9-N10-C11-O12 99°; O12 on C13 equatorial; hydrogen bond O5-H···O12 2.00 Å	22.47
5	C1-N2-C3-C4 -85°; N2-C3-C4-O5 58°; C3-C4-O5-H30 -67°; C3-C4-C6-C7 -1°; C9-N10-C11-O12 110°; O12 on C13 axial	27.74

CN(C[C@@]1(B(O)OC(F)F)[C@H](Br)[C@@H]1Cl)C(=O)N[C@@H]1CCCNC1:

conformer	shape	ΔE (kJ/mol)
1	C1-N2-C3-C4 78°; N2-C3-C4-B5 -69°; C3-C4-B5-O6 102°; C4-B5-O6-H29 -178°; C4-B5-O7-C8 -3°; N17 on C18 equatorial	0.00
2	C1-N2-C3-C4 114°; N2-C3-C4-B5 67°; C3-C4-B5-O6 85°; C4-B5-O6-H29 -176°; C4-B5-O7-C8 21°; N17 on C18 equatorial	2.10
3	C1-N2-C3-C4 106°; N2-C3-C4-B5 -69°; C3-C4-B5-O6 171°; C4-B5-O6-H29 166°; C4-B5-O7-C8 168°; N17 on C18 axial	19.22
4	C1-N2-C3-C4 89°; N2-C3-C4-B5 69°; C3-C4-B5-O6 88°; C4-B5-O6-H29 6°; C4-B5-O7-C8 37°; N17 on C18 axial	20.94
5	C1-N2-C3-C4 79°; N2-C3-C4-B5 52°; C3-C4-B5-O6 49°; C4-B5-O6-H29 172°; C4-B5-O7-C8 166°; hydrogen bond N17-H···O6 2.19 Å	37.48

CN(C[C@@]1(B(O)OC(F)F)[C@H](Br)[C@@H]1Cl)C(=O)N[C@H]1CCCNC1:

conformer	shape	ΔE (kJ/mol)
1	C1-N2-C3-C4 78°; N2-C3-C4-B5 -77°; C3-C4-B5-O6 145°; C4-B5-O6-H29 2°; C4-B5-O7-C8 179°	0.00
2	C1-N2-C3-C4 120°; N2-C3-C4-B5 149°; C3-C4-B5-O6 -88°; C4-B5-O6-H29 173°; C4-B5-O7-C8 -5°; N17 on C18 equatorial	6.82
3	C1-N2-C3-C4 100°; N2-C3-C4-B5 123°; C3-C4-B5-O6 -51°; C4-B5-O6-H29 -4°; C4-B5-O7-C8 179°; hydrogen bond O6-H···O16 1.76 Å	17.50

CN(CC1(OC(F)(F)F)CC1)c1cnco1:

conformer	shape	ΔE (kJ/mol)
1	C1-N2-C3-C4 73°; N2-C3-C4-O5 -59°; C3-C4-O5-C6 -86°; C4-O5-C6-F7 46°; C1-N2-C12-C13 0°	0.00
2	C1-N2-C3-C4 62°; N2-C3-C4-O5 55°; C3-C4-O5-C6 91°; C4-O5-C6-F7 -158°; C1-N2-C12-C13 7°	2.58
3	C1-N2-C3-C4 101°; N2-C3-C4-O5 -164°; C3-C4-O5-C6 -67°; C4-O5-C6-F7 73°; C1-N2-C12-C13 -3°	7.13
4	C1-N2-C3-C4 -107°; N2-C3-C4-O5 -177°; C3-C4-O5-C6 -68°; C4-O5-C6-F7 77°; C1-N2-C12-C13 4°	8.09
5	C1-N2-C3-C4 118°; N2-C3-C4-O5 -174°; C3-C4-O5-C6 -68°; C4-O5-C6-F7 77°; C1-N2-C12-C13 155°	9.58

CN(C[C@@H]1CCC[C@@H]1S(C)(=O)=O)B(O)O:

conformer	shape	ΔE (kJ/mol)
1	C1-N2-C3-C4 -69°; N2-C3-C4-C5 -59°; C7-C8-S9-C10 70°; C1-N2-B13-O14 3°; N2-B13-O14-H32 -177°	0.00
2	C1-N2-C3-C4 100°; N2-C3-C4-C5 -66°; C7-C8-S9-C10 63°; C1-N2-B13-O14 0°; N2-B13-O14-H32 3°	5.49
3	C1-N2-C3-C4 85°; N2-C3-C4-C5 -161°; C7-C8-S9-C10 86°; C1-N2-B13-O14 1°; N2-B13-O14-H32 6°; hydrogen bond O15-H···O11 1.85 Å	6.51
4	C1-N2-C3-C4 -74°; N2-C3-C4-C5 57°; C7-C8-S9-C10 -67°; C1-N2-B13-O14 -152°; N2-B13-O14-H32 -137°	28.59

CN(C[C@@H]1CCC[C@H]1S(C)(=O)=O)B(O)O:

conformer	shape	ΔE (kJ/mol)
1	C1-N2-C3-C4 98°; N2-C3-C4-C5 -78°; C7-C8-S9-C10 55°; C1-N2-B13-O14 -178°; N2-B13-O14-H32 -1°; hydrogen bond O14-H···O12 2.01 Å	0.00
2	C1-N2-C3-C4 96°; N2-C3-C4-C5 -66°; C7-C8-S9-C10 178°; C1-N2-B13-O14 -180°; N2-B13-O14-H32 -180°	13.26
3	C1-N2-C3-C4 -120°; N2-C3-C4-C5 167°; C7-C8-S9-C10 -61°; C1-N2-B13-O14 8°; N2-B13-O14-H32 -176°	16.80
4	C1-N2-C3-C4 -72°; N2-C3-C4-C5 -64°; C7-C8-S9-C10 64°; C1-N2-B13-O14 -1°; N2-B13-O14-H32 179°	17.35